**Conformers (computed, gas phase, atoms numbered as in the SMILES, hydrogens last, ±0.1 kcal/mol)**

**CC[Si@@](C)(CC(=O)OC)c1cccc(CN(C)C)c1**

| conformer | shape | ΔE (kcal/mol) |
| --- | --- | --- |
| 1 | C1-C2-Si3-C4 60°; C2-Si3-C5-C6 162°; Si3-C5-C6-O7 76°; C5-C6-O8-C9 172°; C2-Si3-C10-C11 144° | 0.00 |
| 2 | C1-C2-Si3-C4 180°; C2-Si3-C5-C6 175°; Si3-C5-C6-O7 74°; C5-C6-O8-C9 176°; C2-Si3-C10-C11 103° | 0.08 |
| 3 | C1-C2-Si3-C4 64°; C2-Si3-C5-C6 78°; Si3-C5-C6-O7 -75°; C5-C6-O8-C9 -173°; C2-Si3-C10-C11 -33° | 0.12 |
| 4 | C1-C2-Si3-C4 55°; C2-Si3-C5-C6 -72°; Si3-C5-C6-O7 79°; C5-C6-O8-C9 176°; C2-Si3-C10-C11 -19° | 0.83 |
| 5 | C1-C2-Si3-C4 170°; C2-Si3-C5-C6 53°; Si3-C5-C6-O7 -88°; C5-C6-O8-C9 -176°; C2-Si3-C10-C11 40° | 0.91 |

**CC[Si@@](C)(CC(=O)OCBr)[C@H](CO)c1nncn1CCO**

| conformer | shape | ΔE (kcal/mol) |
| --- | --- | --- |
| 1 | C1-C2-Si3-C4 -57°; C2-Si3-C5-C6 48°; Si3-C5-C6-O7 -92°; C5-C6-O8-C9 -173°; C6-O8-C9-Br10 85°; hydrogen bond O13-H···N15 2.12 Å | 0.00 |
| 2 | C1-C2-Si3-C4 57°; C2-Si3-C5-C6 175°; Si3-C5-C6-O7 41°; C5-C6-O8-C9 179°; C6-O8-C9-Br10 85°; hydrogen bond O13-H···N15 2.03 Å | 0.26 |
| 3 | C1-C2-Si3-C4 -162°; C2-Si3-C5-C6 -163°; Si3-C5-C6-O7 -76°; C5-C6-O8-C9 -177°; C6-O8-C9-Br10 -85°; hydrogen bond O21-H···O13 1.84 Å | 1.25 |
| 4 | C1-C2-Si3-C4 -61°; C2-Si3-C5-C6 46°; Si3-C5-C6-O7 -98°; C5-C6-O8-C9 -180°; C6-O8-C9-Br10 -87°; hydrogen bond O13-H···N15 2.07 Å | 2.39 |
| 5 | C1-C2-Si3-C4 -63°; C2-Si3-C5-C6 48°; Si3-C5-C6-O7 -79°; C5-C6-O8-C9 -179°; C6-O8-C9-Br10 -166°; hydrogen bond O21-H···O13 2.08 Å | 2.52 |

**CC[Si@@](C)(CC(C)(C)C)N1COCC[C@@H](OC)C1**

| conformer | shape | ΔE (kcal/mol) |
| --- | --- | --- |
| 1 | C1-C2-Si3-C4 -62°; C2-Si3-C5-C6 64°; Si3-C5-C6-C7 176°; C2-Si3-N10-C11 172°; C14-C15-O16-C17 -80° | 0.00 |
| 2 | C1-C2-Si3-C4 44°; C2-Si3-C5-C6 -80°; Si3-C5-C6-C7 51°; C2-Si3-N10-C11 149°; C14-C15-O16-C17 -67° | 0.81 |
| 3 | C1-C2-Si3-C4 46°; C2-Si3-C5-C6 -78°; Si3-C5-C6-C7 50°; C2-Si3-N10-C11 144°; C14-C15-O16-C17 -80° | 0.88 |
| 4 | C1-C2-Si3-C4 61°; C2-Si3-C5-C6 170°; Si3-C5-C6-C7 -72°; C2-Si3-N10-C11 137°; C14-C15-O16-C17 -155° | 1.68 |
| 5 | C1-C2-Si3-C4 -171°; C2-Si3-C5-C6 -172°; Si3-C5-C6-C7 -171°; C2-Si3-N10-C11 -60°; C14-C15-O16-C17 -81° | 1.72 |

**CC[Si@@](C)(C/C=N/O)[C@](O)(CSc1scnc1Cl)C(=O)O**

| conformer | shape | ΔE (kcal/mol) |
| --- | --- | --- |
| 1 | C1-C2-Si3-C4 -174°; C2-Si3-C5-C6 71°; Si3-C5-C6-N7 16°; C6-N7-O8-H33 -179°; C2-Si3-C9-O10 -68°; hydrogen bond O10-H···N7 1.78 Å; hydrogen bond O21-H···O10 1.83 Å | 0.00 |
| 2 | C1-C2-Si3-C4 -164°; C2-Si3-C5-C6 80°; Si3-C5-C6-N7 111°; C6-N7-O8-H33 177°; C2-Si3-C9-O10 -58° | 0.93 |
| 3 | C1-C2-Si3-C4 173°; C2-Si3-C5-C6 179°; Si3-C5-C6-N7 -112°; C6-N7-O8-H33 178°; C2-Si3-C9-O10 32°; hydrogen bond O10-H···O20 2.08 Å | 0.99 |
| 4 | C1-C2-Si3-C4 -65°; C2-Si3-C5-C6 174°; Si3-C5-C6-N7 -113°; C6-N7-O8-H33 178°; C2-Si3-C9-O10 38°; hydrogen bond O10-H···O20 2.07 Å | 1.33 |
| 5 | C1-C2-Si3-C4 -55°; C2-Si3-C5-C6 67°; Si3-C5-C6-N7 -86°; C6-N7-O8-H33 178°; C2-Si3-C9-O10 68° | 2.96 |

**CC[Si@@](C)(C/C=N\O)[C@@](O)(CSc1scnc1Cl)C(=O)O**

| conformer | shape | ΔE (kcal/mol) |
| --- | --- | --- |
| 1 | C1-C2-Si3-C4 -51°; C2-Si3-C5-C6 9°; Si3-C5-C6-N7 80°; C6-N7-O8-H33 175°; C2-Si3-C9-O10 -44°; hydrogen bond O10-H···O8 1.86 Å; hydrogen bond O21-H···O10 1.99 Å | 0.00 |
| 2 | C1-C2-Si3-C4 -43°; C2-Si3-C5-C6 53°; Si3-C5-C6-N7 -88°; C6-N7-O8-H33 -177°; C2-Si3-C9-O10 76°; hydrogen bond O10-H···O20 2.05 Å | 0.08 |
| 3 | C1-C2-Si3-C4 51°; C2-Si3-C5-C6 -157°; Si3-C5-C6-N7 88°; C6-N7-O8-H33 178°; C2-Si3-C9-O10 -153° | 0.25 |
| 4 | C1-C2-Si3-C4 -166°; C2-Si3-C5-C6 60°; Si3-C5-C6-N7 103°; C6-N7-O8-H33 180°; C2-Si3-C9-O10 69°; hydrogen bond O10-H···O20 2.04 Å | 0.64 |
| 5 | C1-C2-Si3-C4 -167°; C2-Si3-C5-C6 80°; Si3-C5-C6-N7 -108°; C6-N7-O8-H33 -177°; C2-Si3-C9-O10 -162° | 1.17 |

**CC[Si@@](C)(CCCN)c1nnon1**

| conformer | shape | ΔE (kcal/mol) |
| --- | --- | --- |
| 1 | C1-C2-Si3-C4 56°; C2-Si3-C5-C6 -169°; Si3-C5-C6-C7 -67°; C5-C6-C7-N8 -62°; C6-C7-N8-H28 -165° | 0.00 |
| 2 | C1-C2-Si3-C4 180°; C2-Si3-C5-C6 -179°; Si3-C5-C6-C7 174°; C5-C6-C7-N8 -65°; C6-C7-N8-H28 -71° | 0.12 |
| 3 | C1-C2-Si3-C4 -60°; C2-Si3-C5-C6 -162°; Si3-C5-C6-C7 -67°; C5-C6-C7-N8 -63°; C6-C7-N8-H28 -163° | 0.29 |
| 4 | C1-C2-Si3-C4 55°; C2-Si3-C5-C6 179°; Si3-C5-C6-C7 -172°; C5-C6-C7-N8 63°; C6-C7-N8-H28 -173° | 0.31 |
| 5 | C1-C2-Si3-C4 -179°; C2-Si3-C5-C6 -59°; Si3-C5-C6-C7 -180°; C5-C6-C7-N8 180°; C6-C7-N8-H28 -59° | 0.52 |